Electron affinities of radicals, computed (isolated molecules, 298.15 K, from a machine-learned potential, ±2 kJ/mol)

radical	anion	electron affinity (kJ/mol)
CCc1ccc(C([O])=O)[nH]1	CCc1ccc(C(=O)[O-])[nH]1	349
CCC1=CC=C(C(=O)O)[N]1	CCc1ccc(C(=O)O)[n-]1	292